## Acidities, calculated (isolated molecules, 298.15 K, from a machine-learned potential, ±0.5 kcal/mol)

### Cc1ccc(NC(=O)Nc2ccc(N)cc2)cc1

ion formed: atom, deprotonation enthalpy (kcal/mol)
Cc1ccc([N-]C(=O)Nc2ccc(N)cc2)cc1: N, 343.5
Cc1ccc(NC(=O)[N-]c2ccc(N)cc2)cc1: N, 343.5
Cc1ccc(NC(=O)Nc2ccc([NH-])cc2)cc1: N, 353.6

### Cc1ccc(NC(=O)Nc2ccccc2)cc1

Cc1ccc(NC(=O)[N-]c2ccccc2)cc1: N, 340.2
Cc1ccc([N-]C(=O)Nc2ccccc2)cc1: N, 340.2

### Cc1ccc(NC(N)=O)cc1

Cc1ccc([N-]C(N)=O)cc1: N, 348.2
Cc1ccc(NC([NH-])=O)cc1: N, 353.0

### N#CCNC(=O)NC1CO1

N#CC[N-]C(=O)NC1CO1: N, 339.8
N#CCNC(=O)[N-]C1CO1: N, 341.3
N#C[CH-]NC(=O)NC1CO1: C, 350.9

### N#CCNC(=O)NCC#N

N#CC[N-]C(=O)NCC#N: N, 334.2
N#C[CH-]NC(=O)NCC#N: C, 346.8

### N#CCNC(=O)N[SiH3]

N#CC[N-]C(=O)N[SiH3]: N, 337.4
N#CCNC(=O)[N-][SiH3]: N, 341.3
N#C[CH-]NC(=O)N[SiH3]: C, 350.5

### N#CCNC(=O)Nc1ccc(F)cc1

N#CC[N-]C(=O)Nc1ccc(F)cc1: N, 334.5
N#CCNC(=O)[N-]c1ccc(F)cc1: N, 334.8
N#C[CH-]NC(=O)Nc1ccc(F)cc1: C, 346.3

### N#CNC(=O)NC(F)F

N#C[N-]C(=O)NC(F)F: N, 317.2
N#CNC(=O)[N-]C(F)F: N, 325.9

### N#CNC(=O)NO

N#C[N-]C(=O)NO: N, 318.3
N#CNC(=O)[N-]O: N, 329.8
N#CNC(=O)N[O-]: O, 333.6

### N#CNC(=O)NS

N#CNC(=O)N[S-]: S, 320.3
N#C[N-]C(=O)NS: N, 322.9
N#CNC(=O)[N-]S: N, 330.8

### N#CNC(N)=O

N#C[N-]C(N)=O: N, 329.3
N#CNC([NH-])=O: N, 344.2

### N#Cc1ccc(NC(N)=O)cc1

N#Cc1ccc([N-]C(N)=O)cc1: N, 334.1
N#Cc1ccc(NC([NH-])=O)cc1: N, 341.2